**Isomers, computed (gas phase, 298.15 K)**

C14H23N5 (±0.3 kcal/mol)

isomer: relative enthalpy (kcal/mol)
- C[C@@H](CC#Cc1c[nH]cn1)N1CCCC[C@H](NN)C1: 0.3
- C[C@@H](CC#Cc1c[nH]cn1)N1CCCC[C@@H](NN)C1: 0.0

C8H13N (±0.19 kcal/mol)

- CC#C[C@@H]1CC[C@@H]1CN: 0.3
- CC#C[C@@H]1CC[C@H]1CN: 0.0

C8H18Si (±0.19 kcal/mol)

- C[C@@H]1CC[C@H]1[Si](C)(C)C: 0.0
- C[C@@H]1CC[C@@H]1[Si](C)(C)C: 1.2

C11H9NO (±0.6 kcal/mol)

- C#C/N=C/C=C/Oc1ccccc1: 61.3
- N#C/C=C/C=C/C=C/c1ccco1: 33.0
- CC(=O)/C=C/c1ccc(C#N)cc1: 0.0
- C#C/C=C/C(=O)Cc1ccncc1: 43.7

C13H21NO3 (±0.3 kcal/mol)

- CO[C@@H]1CCCC[C@@]23CCC[C@H]([N+](=O)[O-])[C@@H]2[C@@H]13: 0.0
- CO[C@@H]1CCCC[C@@]23CCC[C@@H]([N+](=O)[O-])[C@H]2[C@@H]13: 35.2
- CO[C@@H]1CCCC[C@]23CCC[C@@H]([N+](=O)[O-])[C@@H]2[C@H]13: 33.5
- CO[C@@H]1CCCC[C@@]23CCC[C@H]([N+](=O)[O-])[C@H]2[C@@H]13: 31.6

C11H19N4O2PS (±0.8 kcal/mol)

- CP(C)c1nnncc1CC1(S(N)(=O)=O)CCCC1: 0.0
- CP(C)C1(NS(=O)(=O)c2ccnnn2)CCCCC1: 13.0